# Conformers of C#Cc1cccc(C(=O)OC)c1CN, calculated (gas phase, atoms numbered as in the SMILES, hydrogens last, from a machine-learned potential, ±0.4 kJ/mol)

conformer: shape | relative energy (kJ/mol)
1: C6-C7-C8-O9 -149°; C7-C8-O10-C11 -177°; C7-C12-C13-N14 -89°; C12-C13-N14-H24 62° | 0.0
2: C6-C7-C8-O9 152°; C7-C8-O10-C11 178°; C7-C12-C13-N14 87°; C12-C13-N14-H24 -79°; hydrogen bond N14-H···O9 2.27 Å | 5.0
3: C6-C7-C8-O9 134°; C7-C8-O10-C11 179°; C7-C12-C13-N14 -61°; C12-C13-N14-H24 170° | 8.5
4: C6-C7-C8-O9 41°; C7-C8-O10-C11 -176°; C7-C12-C13-N14 52°; C12-C13-N14-H24 67° | 9.5